Calculated reaction enthalpies from bond strengths (gas phase, 298.15 K, bond dissociation enthalpies in kJ/mol, from a machine-learned potential, ±2 kJ/mol)

CSc1cccc(Cl)c1 + C (methane) -> CSc1cc(Cl)ccc1C + [H][H] (hydrogen); broken C-H in CSc1cccc(Cl)c1 473.1, C-H in C (methane) 438.0; formed C-C in CSc1cc(Cl)ccc1C 427.7, H-H in [H][H] (hydrogen) 435.4; ΔH 911.1 - 863.1 = 48.0 kJ/mol

CSc1cccc(S)c1 + Br (hydrogen bromide) -> CSc1cccc(Br)c1 + S (hydrogen sulfide); broken C-S in CSc1cccc(S)c1 366.0, Br-H in Br (hydrogen bromide) 364.7; formed C-Br in CSc1cccc(Br)c1 343.2, S-H in S (hydrogen sulfide) 380.5; ΔH 730.7 - 723.7 = 7.0 kJ/mol